## Effects of one substituent (calculated, isolated molecules, 298.15 K, from a machine-learned potential, ±0.5 kcal/mol)

### Bond dissociation enthalpy

| substituent | molecule | product | bond dissociation enthalpy (kcal/mol) |
| --- | --- | --- | --- |
| ethynyl | C#CCNc1cccc(Cl)c1 | C#C[CH2] + [NH]c1cccc(Cl)c1 | 61.0 |
| cyano | N#CCNc1cccc(Cl)c1 | [CH2]C#N + [NH]c1cccc(Cl)c1 | 63.8 |
| formyl | O=CCNc1cccc(Cl)c1 | [CH2]C=O + [NH]c1cccc(Cl)c1 | 67.7 |
| dimethylamino | CN(C)CNc1cccc(Cl)c1 | [CH2]N(C)C + [NH]c1cccc(Cl)c1 | 68.5 |
| mercapto | SCNc1cccc(Cl)c1 | [CH2]S + [NH]c1cccc(Cl)c1 | 68.9 |
| methoxycarbonyl | COC(=O)CNc1cccc(Cl)c1 | [CH2]C(=O)OC + [NH]c1cccc(Cl)c1 | 70.6 |
| acetamido | CC(=O)NCNc1cccc(Cl)c1 | [CH2]NC(C)=O + [NH]c1cccc(Cl)c1 | 71.2 |
| cyclopropyl | Clc1cccc(NCC2CC2)c1 | [NH]c1cccc(Cl)c1 + [CH2]C1CC1 | 72.2 |
| carbamoyl | NC(=O)CNc1cccc(Cl)c1 | [CH2]C(N)=O + [NH]c1cccc(Cl)c1 | 72.2 |
| H | CNc1cccc(Cl)c1 | [CH3] + [NH]c1cccc(Cl)c1 | 73.2 |
| methyl | CCNc1cccc(Cl)c1 | [CH2]C + [NH]c1cccc(Cl)c1 | 74.0 |
| ethyl | CCCNc1cccc(Cl)c1 | [CH2]CC + [NH]c1cccc(Cl)c1 | 74.4 |
| trifluoromethyl | FC(F)(F)CNc1cccc(Cl)c1 | [CH2]C(F)(F)F + [NH]c1cccc(Cl)c1 | 74.4 |
| isopropyl | CC(C)CNc1cccc(Cl)c1 | [CH2]C(C)C + [NH]c1cccc(Cl)c1 | 74.8 |
| methoxy | COCNc1cccc(Cl)c1 | [CH2]OC + [NH]c1cccc(Cl)c1 | 75.0 |
| chloro | ClCNc1cccc(Cl)c1 | [CH2]Cl + [NH]c1cccc(Cl)c1 | 75.3 |
| hydroxy | OCNc1cccc(Cl)c1 | [CH2]O + [NH]c1cccc(Cl)c1 | 75.5 |
| benzyl | Clc1cccc(NCCc2ccccc2)c1 | [NH]c1cccc(Cl)c1 + [CH2]Cc1ccccc1 | 76.3 |
| aminomethyl | NCCNc1cccc(Cl)c1 | [CH2]CN + [NH]c1cccc(Cl)c1 | 76.5 |
| bromo | Clc1cccc(NCBr)c1 | [NH]c1cccc(Cl)c1 + [CH2]Br | 76.9 |

| substituent | molecule | product | bond dissociation enthalpy (kcal/mol) |
| --- | --- | --- | --- |
| chloromethyl | ClCCCCCl | Cl[CH]CCCCl + [H] | 97.4 |
| methoxymethyl | COCCCCCl | COCCC[CH]Cl + [H] | 97.5 |
| ethyl | CCCCCCl | CCCC[CH]Cl + [H] | 97.5 |
| amino | NCCCCl | NCC[CH]Cl + [H] | 97.6 |
| aminomethyl | NCCCCCl | NCCC[CH]Cl + [H] | 97.7 |
| cyclopropyl | ClCCCC1CC1 | Cl[CH]CCC1CC1 + [H] | 97.8 |
| mercapto | SCCCCl | SCC[CH]Cl + [H] | 97.8 |
| dihydroxyboryl | OB(O)CCCCl | OB(O)CC[CH]Cl + [H] | 97.8 |
| trifluoromethyl | FC(F)(F)CCCCl | FC(F)(F)CC[CH]Cl + [H] | 97.9 |
| formyl | O=CCCCCl | O=CCC[CH]Cl + [H] | 98.0 |
| nitro | O=[N+]([O-])CCCCl | O=[N+]([O-])CC[CH]Cl + [H] | 98.0 |
| acetoxy | CC(=O)OCCCCl | CC(=O)OCC[CH]Cl + [H] | 98.0 |
| methoxycarbonyl | COC(=O)CCCCl | COC(=O)CC[CH]Cl + [H] | 98.0 |
| vinyl | C=CCCCCl | C=CCC[CH]Cl + [H] | 98.0 |
| isopropenyl | C=C(C)CCCCl | C=C(C)CC[CH]Cl + [H] | 98.0 |
| 4-methoxyphenyl | COc1ccc(CCCCl)cc1 | COc1ccc(CC[CH]Cl)cc1 + [H] | 98.1 |
| carbamoyl | NC(=O)CCCCl | NC(=O)CC[CH]Cl + [H] | 98.2 |
| ethynyl | C#CCCCCl | C#CCC[CH]Cl + [H] | 98.2 |
| chloro | ClCCCCl | Cl[CH]CCCl + [H] | 98.2 |
| hydroxy | OCCCCl | OCC[CH]Cl + [H] | 98.3 |

### Proton affinity

| substituent | molecule | product | proton affinity (kcal/mol) |
| --- | --- | --- | --- |
| nitro | O=C(CCF)OC(=O)C[N+](=O)[O-] | O=C(C[N+](=O)[O-])OC(=[OH+])CCF | 188.0 |
| H | CC(=O)OC(=O)CCF | CC(=O)OC(=[OH+])CCF | 197.9 |
| methyl | CCC(=O)OC(=O)CCF | CCC(=O)OC(=[OH+])CCF | 199.3 |
| hydroxymethyl | O=C(CCO)OC(=O)CCF | O=C(CCO)OC(=[OH+])CCF | 199.4 |
| silyl | O=C(C[SiH3])OC(=O)CCF | O=C(C[SiH3])OC(=[OH+])CCF | 200.8 |
| carbamoyl | NC(=O)CC(=O)OC(=O)CCF | NC(=O)CC(=O)OC(=[OH+])CCF | 203.0 |
| benzyl | O=C(CCF)OC(=O)CCc1ccccc1 | O=C(CCc1ccccc1)OC(=[OH+])CCF | 203.4 |